Proton affinities of OCc1cc(S)oc1-c1ccccc1, computed (isolated molecules, 298.15 K, from a machine-learned potential, ±0.6 kcal/mol):

ion formed: atom; proton affinity (kcal/mol)
[OH2+]Cc1cc(S)oc1-c1ccccc1: O; 193.3
OCc1cc([SH2+])oc1-c1ccccc1: S; 188.3